## Vibrations (calculated, gas phase, harmonic)

### C/N=C(/COc1ccccc1)OC(C)=O, C11H13NO3

Vibrational wavenumbers, cm⁻¹: 28, 36, 47, 66, 71, 75, 117, 161, 184, 223, 239, 313, 324, 384, 407, 422, 499, 518, 539, 566, 585, 623, 656, 704, 719, 766, 794, 810, 838, 906, 945, 981, 998, 1011, 1014, 1028, 1043, 1063, 1074, 1096, 1112, 1127, 1160, 1171, 1198, 1210, 1253, 1274, 1291, 1332, 1362, 1395, 1408, 1444, 1478, 1485, 1490, 1496, 1501, 1511, 1534, 1638, 1651, 1772, 1827, 3040, 3063, 3080, 3111, 3138, 3139, 3152, 3184, 3184, 3190, 3202, 3210, 3216
Zero-point energy: 6.131 eV
Entropy at 298.15 K (vibrations below 60 cm^-1 counted as 60): 516.8 J/(mol K)
Rotational constants (GHz): 0.906, 0.447, 0.369

### C/N=C(/COc1ccccc1)OC(F)(F)F, C10H10F3NO2

Vibrational wavenumbers, cm⁻¹: 22, 32, 41, 59, 74, 93, 115, 179, 193, 244, 251, 292, 362, 416, 419, 445, 478, 513, 541, 562, 601, 622, 624, 702, 718, 726, 764, 816, 831, 858, 899, 962, 978, 998, 1006, 1015, 1044, 1081, 1104, 1112, 1132, 1164, 1171, 1189, 1198, 1220, 1266, 1278, 1298, 1303, 1331, 1360, 1416, 1446, 1492, 1499, 1510, 1517, 1536, 1639, 1653, 1779, 3033, 3048, 3104, 3124, 3141, 3186, 3193, 3206, 3213, 3218
Zero-point energy: 5.248 eV
Entropy at 298.15 K (vibrations below 60 cm^-1 counted as 60): 517.7 J/(mol K)
Rotational constants (GHz): 0.973, 0.283, 0.251